## Geometry, computed (isolated molecules, Å, at the energy minimum)

### C=Cc1cccc(C(=O)NCC)c1, C11H13NO

Rotational constants (GHz): 1.574, 0.422, 0.350

26
C=Cc1cccc(C(=O)NCC)c1
H -0.043 -2.826 3.353
C -0.758 1.768 -3.842
O -1.464 -1.511 0.129
H 0.219 3.465 -3.127
C -0.599 -0.904 0.742
H 0.164 -4.824 1.864
H 0.947 3.934 -0.953
C -0.356 0.816 -1.006
H -1.165 0.783 -3.665
C 0.641 2.959 -0.596
H -0.839 0.093 -1.648
C 0.038 2.067 -1.486
N -0.000 -1.417 1.849
C -0.144 0.459 0.320
C 0.452 1.368 1.199
H -1.380 -2.895 2.206
C 0.421 -3.832 1.495
H 0.839 -0.978 2.179
H -0.855 2.169 -4.840
C -0.304 -2.764 2.297
H 1.291 3.328 1.414
C -0.161 2.480 -2.882
H 1.501 -3.710 1.571
H 0.135 -3.767 0.447
C 0.841 2.617 0.736
H 0.580 1.122 2.244

### C=Cc1cccc(C(=O)NCC=O)c1, C11H11NO2

Rotational constants (GHz): 1.880, 0.301, 0.265

25
C=Cc1cccc(C(=O)NCC=O)c1
C -2.341 -0.329 0.012
O 1.312 0.767 4.595
H -3.289 -0.346 0.529
C 0.002 0.226 -0.025
C -1.034 -0.796 -1.972
H -1.317 0.602 1.644
C -0.883 -1.300 -3.343
C 1.258 0.772 0.575
C -1.218 0.198 0.646
H -3.133 -1.233 -1.751
H 2.695 2.404 2.362
H 0.122 -1.241 -3.744
H -2.875 -1.887 -3.782
H -1.632 -2.146 -5.115
N 1.269 0.923 1.923
O 2.227 1.070 -0.106
H 0.551 0.528 2.507
C -2.250 -0.825 -1.279
H 3.168 1.538 4.674
C 2.305 1.212 4.072
H 3.336 0.784 2.267
C 0.081 -0.263 -1.328
C -1.851 -1.803 -4.115
C 2.461 1.359 2.588
H 1.036 -0.214 -1.833

### C=Cc1cccc(C(=O)NCCC)c1, C12H15NO

Rotational constants (GHz): 1.799, 0.280, 0.254

29
C=Cc1cccc(C(=O)NCCC)c1
C -3.110 2.361 3.312
C 1.002 -3.309 -2.456
H -2.598 2.554 1.225
H -2.638 0.894 1.803
C 1.717 0.622 -0.941
H 0.341 -3.899 -1.832
H -0.516 2.949 2.539
H 0.086 2.098 0.403
O -0.334 -0.710 1.719
C 0.826 -0.235 -0.301
C 2.162 -1.075 -2.596
C 0.621 -1.516 -0.810
C 0.083 0.137 0.945
H 2.693 -1.390 -3.482
H -2.825 3.373 3.603
C -0.848 1.937 2.304
C 1.482 -3.856 -3.576
H 2.139 -3.322 -4.248
H -0.058 -2.172 -0.281
H 1.220 -4.867 -3.849
H -2.900 1.701 4.153
H 3.088 0.853 -2.575
C 1.272 -1.952 -1.962
H -0.596 1.295 3.146
H -4.185 2.354 3.142
C 2.384 0.195 -2.086
H 1.928 1.603 -0.536
N -0.083 1.468 1.165
C -2.352 1.910 2.073

### C=Cc1cccc(C(=O)NCN)c1, C10H12N2O

Rotational constants (GHz): 2.002, 0.377, 0.330

25
C=Cc1cccc(C(=O)NCN)c1
C 0.375 1.764 -4.313
H -0.812 0.186 -3.642
C -0.186 0.208 0.320
C -0.396 0.140 -1.056
C -0.723 -0.913 1.153
H 1.051 2.579 -4.095
H 0.145 1.583 -5.352
O -1.612 -1.647 0.748
C 0.744 2.231 -1.350
H 1.442 3.175 0.437
C -0.603 -2.183 3.229
H 0.611 1.402 1.929
H 0.748 -3.600 2.666
C 0.481 1.304 0.860
H -0.936 -0.711 -1.448
H -0.179 -2.014 4.216
H 1.098 3.030 -1.986
H -0.681 -3.672 1.875
C 0.940 2.314 0.019
C 0.074 1.136 -1.910
C -0.156 0.999 -3.355
N -0.252 -3.506 2.776
N -0.173 -1.073 2.385
H -1.686 -2.132 3.302
H 0.688 -0.602 2.594

### C=Cc1cccc(C(=O)NCOC)c1, C11H13NO2

Rotational constants (GHz): 1.888, 0.301, 0.276

27
C=Cc1cccc(C(=O)NCOC)c1
C 0.291 -0.571 3.812
H -1.209 -1.513 4.980
C 0.496 0.843 -0.898
H 1.912 -0.411 -4.849
C 1.702 0.116 -3.924
H 2.598 0.634 -3.578
C -2.043 -1.332 0.932
H -1.187 0.962 -2.059
C -1.505 -1.320 2.209
N -0.216 1.204 -2.004
H 1.265 -0.097 3.850
C -1.424 -0.634 -0.101
H -1.846 -0.687 -1.096
H 0.304 -0.962 5.876
H -0.305 2.631 -3.500
C -0.253 0.077 0.150
H 1.296 2.357 -2.750
O 1.670 1.135 -0.752
H 1.212 0.611 1.599
C 0.387 1.883 -3.122
H -1.995 -1.876 2.996
H 1.399 -0.603 -3.160
C 0.291 0.069 1.433
C -0.326 -0.614 2.479
O 0.663 1.038 -4.205
C -0.236 -1.043 4.945
H -2.944 -1.896 0.734

### C=Cc1cccc(C(=O)NCS(C)(=O)=O)c1, C11H13NO3S

Rotational constants (GHz): 1.065, 0.218, 0.200

29
C=Cc1cccc(C(=O)NCS(C)(=O)=O)c1
S -2.212 -1.730 2.816
H -2.464 0.601 3.023
C 1.868 -1.180 -2.320
H -0.168 -0.710 3.474
C 0.910 -0.173 -0.356
C 0.425 -0.204 1.055
O 0.281 0.809 1.718
H -2.376 0.080 1.313
C 1.758 0.033 -2.988
C -0.425 -1.575 2.869
N 0.148 -1.444 1.566
H 1.493 2.375 -4.127
C -2.778 -0.143 2.297
C 1.234 1.163 -2.354
H 0.014 -2.210 0.929
C 1.444 -1.290 -1.003
H 0.659 4.460 -3.274
H -3.862 -0.220 2.260
H 1.562 -2.231 -0.484
C 0.682 3.588 -2.638
H 2.088 0.112 -4.016
H 0.415 1.885 -0.485
C 0.818 1.041 -1.026
H -0.102 -2.491 3.363
H 2.290 -2.037 -2.824
H 0.321 3.707 -1.626
O -2.513 -2.678 1.780
O -2.652 -1.962 4.160
C 1.144 2.424 -3.102